Conformers, calculated (gas phase, atoms numbered as in the SMILES, hydrogens last, machine-learned potential, ±0.1 kcal/mol):

**CC(C)COc1ccccn1**

| conformer | shape | ΔE (kcal/mol) |
| --- | --- | --- |
| 1 | C1-C2-C4-O5 -62°; C2-C4-O5-C6 178°; C4-O5-C6-C7 -179° | 0.00 |
| 2 | C1-C2-C4-O5 59°; C2-C4-O5-C6 83°; C4-O5-C6-C7 -179° | 0.20 |
| 3 | C1-C2-C4-O5 -62°; C2-C4-O5-C6 -180°; C4-O5-C6-C7 180° | 0.32 |
| 4 | C1-C2-C4-O5 63°; C2-C4-O5-C6 -105°; C4-O5-C6-C7 -179° | 1.18 |

**OCc1cccc(/C=C/CC2CC2)c1**

| conformer | shape | ΔE (kcal/mol) |
| --- | --- | --- |
| 1 | H15-O1-C2-C3 -55°; O1-C2-C3-C4 -48°; C6-C7-C8-C9 -169°; C8-C9-C10-C11 -120°; C9-C10-C11-C12 -153° | 0.00 |
| 2 | H15-O1-C2-C3 55°; O1-C2-C3-C4 -134°; C6-C7-C8-C9 -9°; C8-C9-C10-C11 -121°; C9-C10-C11-C12 -152° | 0.00 |
| 3 | H15-O1-C2-C3 55°; O1-C2-C3-C4 -136°; C6-C7-C8-C9 7°; C8-C9-C10-C11 -121°; C9-C10-C11-C12 -83° | 0.01 |
| 4 | H15-O1-C2-C3 56°; O1-C2-C3-C4 44°; C6-C7-C8-C9 6°; C8-C9-C10-C11 -120°; C9-C10-C11-C12 -82° | 0.09 |
| 5 | H15-O1-C2-C3 53°; O1-C2-C3-C4 50°; C6-C7-C8-C9 -169°; C8-C9-C10-C11 120°; C9-C10-C11-C12 -153° | 0.36 |

**OCc1cccc(/C=C\CC2CC2)c1**

| conformer | shape | ΔE (kcal/mol) |
| --- | --- | --- |
| 1 | H15-O1-C2-C3 -55°; O1-C2-C3-C4 133°; C6-C7-C8-C9 145°; C8-C9-C10-C11 -142°; C9-C10-C11-C12 -83° | 0.00 |
| 2 | H15-O1-C2-C3 53°; O1-C2-C3-C4 56°; C6-C7-C8-C9 -144°; C8-C9-C10-C11 138°; C9-C10-C11-C12 153° | 0.10 |
| 3 | H15-O1-C2-C3 53°; O1-C2-C3-C4 -119°; C6-C7-C8-C9 -148°; C8-C9-C10-C11 -103°; C9-C10-C11-C12 -41° | 0.23 |
| 4 | H15-O1-C2-C3 55°; O1-C2-C3-C4 -137°; C6-C7-C8-C9 39°; C8-C9-C10-C11 134°; C9-C10-C11-C12 -152° | 0.26 |
| 5 | H15-O1-C2-C3 52°; O1-C2-C3-C4 53°; C6-C7-C8-C9 -136°; C8-C9-C10-C11 125°; C9-C10-C11-C12 -84° | 0.34 |

**CCC[C@H]1C[C@H](C#N)CN1**

| conformer | shape | ΔE (kcal/mol) |
| --- | --- | --- |
| 1 | C1-C2-C3-C4 -176°; C2-C3-C4-C5 -179° | 0.00 |
| 2 | C1-C2-C3-C4 176°; C2-C3-C4-C5 65° | 0.19 |
| 3 | C1-C2-C3-C4 -61°; C2-C3-C4-C5 -179° | 0.76 |
| 4 | C1-C2-C3-C4 62°; C2-C3-C4-C5 59° | 0.84 |
| 5 | C1-C2-C3-C4 -177°; C2-C3-C4-C5 -61° | 1.24 |

**CC(=O)NC(=O)CC(=O)P(C)C**

| conformer | shape | ΔE (kcal/mol) |
| --- | --- | --- |
| 1 | C1-C2-N4-C5 172°; C2-N4-C5-O6 -177°; N4-C5-C7-C8 -68°; C5-C7-C8-O9 -11°; C7-C8-P10-C11 -155° | 0.00 |
| 2 | C1-C2-N4-C5 175°; C2-N4-C5-O6 -178°; N4-C5-C7-C8 -66°; C5-C7-C8-O9 -15°; C7-C8-P10-C11 -147° | 0.01 |
| 3 | C1-C2-N4-C5 4°; C2-N4-C5-O6 0°; N4-C5-C7-C8 -54°; C5-C7-C8-O9 73°; C7-C8-P10-C11 58°; hydrogen bond N4-H···O9 2.18 Å | 0.05 |
| 4 | C1-C2-N4-C5 177°; C2-N4-C5-O6 -179°; N4-C5-C7-C8 -67°; C5-C7-C8-O9 -14°; C7-C8-P10-C11 -46° | 0.27 |
| 5 | C1-C2-N4-C5 4°; C2-N4-C5-O6 -1°; N4-C5-C7-C8 -42°; C5-C7-C8-O9 48°; C7-C8-P10-C11 -160°; hydrogen bond N4-H···O9 1.99 Å | 0.81 |

**O=C(c1ccccc1)N(c1cccnn1)S(=O)(=O)c1ccn[nH]1**

| conformer | shape | ΔE (kcal/mol) |
| --- | --- | --- |
| 1 | O1-C2-C3-C4 29°; O1-C2-N9-C10 -132°; C2-N9-C10-C11 -143°; C2-N9-S16-O17 45°; N9-S16-C19-C20 -109°; hydrogen bond N23-H···O1 2.12 Å | 0.00 |
| 2 | O1-C2-C3-C4 -46°; O1-C2-N9-C10 -21°; C2-N9-C10-C11 57°; C2-N9-S16-O17 -15°; N9-S16-C19-C20 -133°; hydrogen bond N23-H···N15 2.04 Å | 0.92 |